Reaction energies, calculated (gas phase, 298.15 K, machine-learned potential, ±0.03 eV)

reaction	type	heat of reaction (eV)	ΔG (eV)
CC(=O)CCC(C)C=O + [H][H] ⇌ CC(O)CCC(C)C=O	hydrogenation of the C=O bond	-0.601	-0.162
CC(=O)CCC(C)C=O + C#N ⇌ CC(C=O)CCC(C)(O)C#N	addition of hydrogen cyanide to the carbonyl group	-0.531	0.042
CC(=O)CCC(C=O)C1CC1 + [H][H] ⇌ CCCC(C=O)CCC(C)=O	opening of the three-membered ring with hydrogen	-1.501	-1.206
CC(=O)CCC(C=O)C1CC1 + ClCl ⇌ CC(=O)C(Cl)CC(C=O)C1CC1 + Cl	chlorination of a saturated carbon	-1.210	-1.184
CC(=O)CCC(C=O)S(C)=O + O ⇌ CS(=O)C(C=O)CCC(C)(O)O	hydration of the carbonyl group	-0.308	0.265
CC(=O)CCC(C=O)S(C)=O + C#N ⇌ CS(=O)C(C=O)CCC(C)(O)C#N	addition of hydrogen cyanide to the carbonyl group	-0.391	0.104
CC(=O)CCC(C=O)c1ccc(F)cc1 + CN ⇌ CN=CC(CCC(C)=O)c1ccc(F)cc1 + O	imine formation with methylamine	-0.237	-0.164
CC(=O)CCC(C=O)c1ccc(F)cc1 + O ⇌ CC(=O)CCC(c1ccc(F)cc1)C(O)O	hydration of the carbonyl group	-0.403	0.164
CC(=O)CCC(C=O)c1ccc([N+](=O)[O-])cc1 + C#N ⇌ CC(O)(C#N)CCC(C=O)c1ccc([N+](=O)[O-])cc1	addition of hydrogen cyanide to the carbonyl group	-0.390	0.142
CC(=O)CCC(C=O)c1ccc([N+](=O)[O-])cc1 + NO ⇌ CC(CCC(C=O)c1ccc([N+](=O)[O-])cc1)=NO + O	oxime formation	-0.446	-0.342
CC(=O)CCCC=O + CO ⇌ COC(O)CCCC(C)=O	addition of methanol to the carbonyl group	-0.623	-0.002
CC(=O)CCCC=O + O ⇌ CC(=O)CCCC(O)O	hydration of the carbonyl group	-0.399	0.167
CC(=O)NC(C=O)Cc1ccc(C)cc1 + NO ⇌ CC(=O)NC(C=NO)Cc1ccc(C)cc1 + O	oxime formation	-0.535	-0.480
CC(=O)NC(C=O)Cc1ccc(C)cc1 + ClCl ⇌ CC(=O)NC(C=O)Cc1ccc(C)cc1Cl + Cl	chlorination of the aromatic ring	-1.306	-1.260
CC(=O)NCCC=O + C ⇌ C=O + CCCNC(C)=O	exchange of groups with methane	0.550	0.474
CC(=O)NCCC=O + CO ⇌ COC(O)CCNC(C)=O	addition of methanol to the carbonyl group	-0.449	0.105